## Conformers, computed (gas phase, atoms numbered as in the SMILES, hydrogens last, ±0.1 kcal/mol)

### C=C(C)CC(=O)/N=C\c1ccc(C)cc1

conformer,shape,relative energy (kcal/mol)
1,C1-C2-C4-C5 -107°; C2-C4-C5-O6 -14°; C4-C5-N7-C8 -87°; N7-C8-C9-C10 -13°,0.00
2,C1-C2-C4-C5 -107°; C2-C4-C5-O6 -12°; C4-C5-N7-C8 -87°; N7-C8-C9-C10 166°,0.01
3,C1-C2-C4-C5 -102°; C2-C4-C5-O6 -110°; C4-C5-N7-C8 -98°; N7-C8-C9-C10 -35°,0.30
4,C1-C2-C4-C5 -117°; C2-C4-C5-O6 -139°; C4-C5-N7-C8 82°; N7-C8-C9-C10 -156°,0.66

### C=C(C)CC(=O)/N=C\c1ccc(Cl)cc1

conformer,shape,relative energy (kcal/mol)
1,C1-C2-C4-C5 -102°; C2-C4-C5-O6 -101°; C4-C5-N7-C8 -98°; N7-C8-C9-C10 -34°,0.00
2,C1-C2-C4-C5 -107°; C2-C4-C5-O6 -8°; C4-C5-N7-C8 -88°; N7-C8-C9-C10 -16°,0.15
3,C1-C2-C4-C5 -111°; C2-C4-C5-O6 -154°; C4-C5-N7-C8 81°; N7-C8-C9-C10 -154°,0.71

### C=C/C=N\C(=O)CBr

conformer,shape,relative energy (kcal/mol)
1,C1-C2-C3-N4 -179°; C3-N4-C5-O6 -71°; N4-C5-C7-Br8 -71°,0.00
2,C1-C2-C3-N4 -177°; C3-N4-C5-O6 -63°; N4-C5-C7-Br8 82°,2.50
3,C1-C2-C3-N4 40°; C3-N4-C5-O6 -83°; N4-C5-C7-Br8 -62°,3.57